**Bonds broken and formed, calculated (gas phase, 298.15 K, bond dissociation enthalpies in kJ/mol, machine-learned potential, ±2 kJ/mol)**

COC(=O)CC=CBr + S (hydrogen sulfide) → COC(=O)S + CC=CBr
Broken: C-C in COC(=O)CC=CBr 326, S-H in S (hydrogen sulfide) 380
Formed: C-S in COC(=O)S 332, C-H in CC=CBr 362
ΔH = 706 - 694 = 12 kJ/mol

COC(=O)CC=CC(C)(C)C + CCl (chloromethane) → CC(C)(C)C (neopentane) + COC(=O)CC=CCl
Broken: C-C in COC(=O)CC=CC(C)(C)C 412, C-Cl in CCl (chloromethane) 350
Formed: C-C in CC(C)(C)C (neopentane) 366, C-Cl in COC(=O)CC=CCl 402
ΔH = 762 - 768 = -6 kJ/mol